Reaction thermochemistry (computed, isolated molecules, 298.15 K, machine-learned potential, ±3 kJ/mol):

reaction: type | ΔH (kJ/mol)
- O=[N+]([O-])c1cn(CO)c(F)n1 + water (O) ⇌ OCn1ccnc1F + nitric acid (O[N+](=O)[O-]): reverse of the nitration of the aromatic ring with nitric acid | 112.1
- OCn1cc(Cl)nc1F + hydrogen chloride (Cl) ⇌ OCn1ccnc1F + chlorine (ClCl): reverse of the chlorination of the aromatic ring | 112.6
- OC(Cl)n1ccnc1F + hydrogen chloride (Cl) ⇌ OCn1ccnc1F + chlorine (ClCl): reverse of the chlorination of a saturated carbon | 119.9
- O=Cn1ccnc1F + hydrogen ([H][H]) ⇌ OCn1ccnc1F: reverse of the loss of hydrogen from the alcohol | -49.9
- O=[N+]([O-])c1cnc(F)n1CO + water (O) ⇌ OCn1ccnc1F + nitric acid (O[N+](=O)[O-]): reverse of the nitration of the aromatic ring with nitric acid | 118.1
- OCn1c(Cl)cnc1F + hydrogen chloride (Cl) ⇌ OCn1ccnc1F + chlorine (ClCl): reverse of the chlorination of the aromatic ring | 109.2
- OCn1cncc1CNO ⇌ OCn1cncc1C=NO + hydrogen ([H][H]): reverse of the hydrogenation of the C=N bond | 50.6
- OCn1cnc(Cl)c1C=NO + hydrogen chloride (Cl) ⇌ OCn1cncc1C=NO + chlorine (ClCl): reverse of the chlorination of the aromatic ring | 118.7
- O=[N+]([O-])c1ncn(CO)c1C=NO + water (O) ⇌ OCn1cncc1C=NO + nitric acid (O[N+](=O)[O-]): reverse of the nitration of the aromatic ring with nitric acid | 112.5
- O=[N+]([O-])c1ncc(C=NO)n1CO + water (O) ⇌ OCn1cncc1C=NO + nitric acid (O[N+](=O)[O-]): reverse of the nitration of the aromatic ring with nitric acid | 87.0
- O=Cn1cncc1C=NO + hydrogen ([H][H]) ⇌ OCn1cncc1C=NO: reverse of the loss of hydrogen from the alcohol | -66.1
- ON=Cc1cncn1C(O)Cl + hydrogen chloride (Cl) ⇌ OCn1cncc1C=NO + chlorine (ClCl): reverse of the chlorination of a saturated carbon | 125.5
- OCn1c(C=NO)cnc1Cl + hydrogen chloride (Cl) ⇌ OCn1cncc1C=NO + chlorine (ClCl): reverse of the chlorination of the aromatic ring | 112.6
- C=NO + Cc1cncn1CO ⇌ OCn1cncc1C=NO + methane (C): reverse of the exchange of groups with methane | -48.8
- OC(Cl)n1ncnc1F + hydrogen chloride (Cl) ⇌ OCn1ncnc1F + chlorine (ClCl): reverse of the chlorination of a saturated carbon | 121.0
- O=Cn1ncnc1F + hydrogen ([H][H]) ⇌ OCn1ncnc1F: reverse of the loss of hydrogen from the alcohol | -66.8
- O=[N+]([O-])c1nc(F)n(CO)n1 + water (O) ⇌ OCn1ncnc1F + nitric acid (O[N+](=O)[O-]): reverse of the nitration of the aromatic ring with nitric acid | 87.2
- OCn1nc(Cl)nc1F + hydrogen chloride (Cl) ⇌ OCn1ncnc1F + chlorine (ClCl): reverse of the chlorination of the aromatic ring | 110.3